**Computed enthalpies of isomers (gas phase, 298.15 K)**

C14H13NO2 (±1.1 kJ/mol):

isomer: relative enthalpy (kJ/mol)
- O=C1[C@H](c2ccco2)CC[C@@H]1c1ccncc1: 1
- O=C1[C@@H](c2ccncc2)CC[C@@H]1c1ccco1: 0

C15H25NO3Si (±1.3 kJ/mol):

- C[Si](C)(C)C#C[C@@H]1NC[C@@H]2CC[C@@H](OCCC(=O)O)[C@H]21: 45
- C[Si](C)(C)C#C[C@@H]1NC[C@@H]2CC[C@H](OCCC(=O)O)[C@H]21: 40
- C[Si](C)(C)C#C[C@@H]1NC[C@@H]2CC[C@H](OCCC(=O)O)[C@@H]21: 2
- C[Si](C)(C)C#C[C@@H]1NC[C@H]2CC[C@H](OCCC(=O)O)[C@H]21: 0

C9H13NO (±2 kJ/mol):

- C#C/C=C\N[C@@H](C=C)COC: 341
- C=CC/C=C/N[C@@H](C=C)C=O: 230
- N#C[C@@H](C[C@H]1CO1)C1CCC1: 220
- CN(C)c1ccc(C2CC2)o1: 187
- C=C(CC)CO/C=C\CC#N: 179
- COc1ccc(C2CCC2)[nH]1: 154
- C=CCc1ccc(CCO)[nH]1: 89
- CN(C)COc1ccccc1: 86
- N#C[C@@H]1C=CCC[C@@H]1CCO: 76
- CCOc1ccccc1CN: 44
- NCc1ccc(CCO)cc1: 28
- CC(=O)[C@@H]1CCCC[C@H]1C#N: 0

C12H18N2O2S (±1.1 kJ/mol):

- c1nonc1CS[C@@H]1CCCC[C@H]2CCO[C@H]21: 5
- c1nonc1CS[C@@H]1CCCC[C@H]2CCO[C@@H]21: 4
- c1nonc1CS[C@@H]1CCCC[C@@H]2CCO[C@H]21: 4
- c1nonc1CS[C@@H]1CCCC[C@@H]2CCO[C@@H]21: 0

C18H35NSi (±1.3 kJ/mol):

- C[Si](C)(C)[C@@H]1C[C@@H]1CCN1CC[C@H]2CCCC[C@H]2CC1: 17
- C[Si](C)(C)[C@@H]1C[C@@H]1CCN1CC[C@H]2CCCC[C@@H]2CC1: 6
- C[Si](C)(C)[C@@H]1C[C@H]1CCN1CC[C@@H]2CCCC[C@H]2CC1: 1
- C[Si](C)(C)[C@@H]1C[C@H]1CCN1CC[C@H]2CCCC[C@@H]2CC1: 0

C11H11N (±0.9 kJ/mol):

- Cc1cccc(/C=C\CC#N)c1: 7
- Cc1cccc(/C=C/CC#N)c1: 0

C11H10BrF3O (±3 kJ/mol):

- FC(F)(F)c1ccc([C@@H](Br)C[C@@H]2CO2)cc1: 121
- O=CC[C@@H](CBr)c1ccc(C(F)(F)F)cc1: 30
- O=CCC[C@@H](Br)c1ccc(C(F)(F)F)cc1: 24
- CC(=O)[C@@H](Br)Cc1ccc(C(F)(F)F)cc1: 1
- CC(=O)C[C@@H](Br)c1ccc(C(F)(F)F)cc1: 0

C19H30N2O2 (±1.4 kJ/mol):

- C#C[C@@H]1CC[C@@H](C)[C@H](/C=C/[C@@]2(O)CO[C@H]3CNCC[C@H]3CN2)C1: 42
- C#C[C@@H]1CC[C@@H](C)[C@@H](/C=C\[C@]2(O)CO[C@H]3CNCC[C@H]3CN2)C1: 33
- C#C[C@@H]1CC[C@@H](C)[C@@H](/C=C/[C@]2(O)CO[C@H]3CNCC[C@H]3CN2)C1: 25
- C#C[C@@H]1CC[C@@H](C)[C@H](/C=C/[C@@]2(O)CO[C@H]3CNCC[C@@H]3CN2)C1: 0